Conformers, calculated (isolated molecules, atoms numbered as in the SMILES, hydrogens last, ±0.4 kJ/mol)

**CC(C)(C)[C@@H](CC[C@@]12CCCCS[C@@]13CC[C@H]3C2)c1nnno1**

| conformer | shape | relative energy (kJ/mol) |
| --- | --- | --- |
| 1 | C1-C2-C5-C6 -171°; C2-C5-C6-C7 -171°; C5-C6-C7-C8 179°; C6-C7-C8-C9 -79°; C2-C5-C19-N20 -80° | 0.0 |
| 2 | C1-C2-C5-C6 73°; C2-C5-C6-C7 -167°; C5-C6-C7-C8 -174°; C6-C7-C8-C9 -75°; C2-C5-C19-N20 110° | 1.6 |
| 3 | C1-C2-C5-C6 -56°; C2-C5-C6-C7 -178°; C5-C6-C7-C8 69°; C6-C7-C8-C9 -90°; C2-C5-C19-N20 103° | 6.6 |
| 4 | C1-C2-C5-C6 -51°; C2-C5-C6-C7 -171°; C5-C6-C7-C8 61°; C6-C7-C8-C9 44°; C2-C5-C19-N20 -82° | 6.9 |
| 5 | C1-C2-C5-C6 -53°; C2-C5-C6-C7 -174°; C5-C6-C7-C8 166°; C6-C7-C8-C9 58°; C2-C5-C19-N20 110° | 10.5 |

**C[Si](C)(C)[C@@H]1C[C@@H](C#Cc2ncn[nH]2)[C@H](C(F)(F)F)C1**

| conformer | shape | relative energy (kJ/mol) |
| --- | --- | --- |
| 1 | C1-Si2-C5-C6 177°; C7-C15-C16-F17 -176° | 0.0 |
| 2 | C1-Si2-C5-C6 56°; C7-C15-C16-F17 -56° | 0.1 |
| 3 | C1-Si2-C5-C6 -65°; C7-C15-C16-F17 -56° | 1.1 |
| 4 | C1-Si2-C5-C6 175°; C7-C15-C16-F17 64° | 2.5 |
| 5 | C1-Si2-C5-C6 58°; C7-C15-C16-F17 63° | 4.0 |

**C[Si](C)(C)[C@@H]1C[C@H](C#Cc2ncn[nH]2)[C@@H](C(F)(F)F)C1**

| conformer | shape | relative energy (kJ/mol) |
| --- | --- | --- |
| 1 | C1-Si2-C5-C6 -62°; C7-C15-C16-F17 -177° | 0.0 |
| 2 | C1-Si2-C5-C6 55°; C7-C15-C16-F17 -57° | 0.1 |
| 3 | C1-Si2-C5-C6 60°; C7-C15-C16-F17 -57° | 3.2 |

**C[Si](C)(C)[C@H]1C[C@@H](C#Cc2ncn[nH]2)[C@@H](C(F)(F)F)C1**

| conformer | shape | relative energy (kJ/mol) |
| --- | --- | --- |
| 1 | C1-Si2-C5-C6 -179°; C7-C15-C16-F17 -169° | 0.0 |
| 2 | C1-Si2-C5-C6 62°; C7-C15-C16-F17 71° | 0.1 |
| 3 | C1-Si2-C5-C6 63°; C7-C15-C16-F17 172° | 2.1 |

**O=C(N[C@@H]1CCc2cscc2C1)N[C@]1(F)CNSC1**

| conformer | shape | relative energy (kJ/mol) |
| --- | --- | --- |
| 1 | O1-C2-N3-C4 10°; C2-N3-C4-C5 -173°; O1-C2-N13-C14 -146°; C2-N13-C14-F15 -77° | 0.0 |
| 2 | O1-C2-N3-C4 -9°; C2-N3-C4-C5 -71°; O1-C2-N13-C14 -17°; C2-N13-C14-F15 -70° | 2.7 |
| 3 | O1-C2-N3-C4 -8°; C2-N3-C4-C5 -70°; O1-C2-N13-C14 23°; C2-N13-C14-F15 68° | 5.0 |
| 4 | O1-C2-N3-C4 8°; C2-N3-C4-C5 -164°; O1-C2-N13-C14 15°; C2-N13-C14-F15 67° | 8.3 |
| 5 | O1-C2-N3-C4 8°; C2-N3-C4-C5 -160°; O1-C2-N13-C14 -18°; C2-N13-C14-F15 -69° | 8.4 |

**CC(=O)N[C@@H]1CCC(=O)[C@@H](CO)C1**

| conformer | shape | relative energy (kJ/mol) |
| --- | --- | --- |
| 1 | C1-C2-N4-C5 -177°; C2-N4-C5-C6 -162°; C8-C10-C11-O12 167°; C10-C11-O12-H26 -73°; hydrogen bond O12-H···O3 2.16 Å | 0.0 |
| 2 | C1-C2-N4-C5 180°; C2-N4-C5-C6 -164°; C8-C10-C11-O12 -170°; C10-C11-O12-H26 -70° | 6.5 |
| 3 | C1-C2-N4-C5 179°; C2-N4-C5-C6 76°; C8-C10-C11-O12 60°; C10-C11-O12-H26 -68°; hydrogen bond O12-H···O9 2.14 Å | 6.8 |
| 4 | C1-C2-N4-C5 178°; C2-N4-C5-C6 -76°; C8-C10-C11-O12 -65°; C10-C11-O12-H26 62°; hydrogen bond O12-H···O9 2.08 Å | 8.1 |
| 5 | C1-C2-N4-C5 177°; C2-N4-C5-C6 58°; C8-C10-C11-O12 -67°; C10-C11-O12-H26 44°; hydrogen bond O12-H···O9 2.01 Å | 11.0 |